## Tautomeric equilibria, computed (gas phase, 298.15 K, machine-learned potential, ±0.5 kcal/mol)

{"tautomer_a": "C=CC1=CC(=O)C(=C(O)OC)O1", "tautomer_b": "C=Cc1cc(O)c(C(=O)OC)o1", "delta_h_a_to_b_kcal_per_mol": -15.0, "delta_g_a_to_b_kcal_per_mol": -15.5, "b_at_equilibrium": ">99"}
{"tautomer_a": "C=CC1=CC(=O)C(C(=O)OC)O1", "tautomer_b": "C=Cc1cc(O)c(C(=O)OC)o1", "delta_h_a_to_b_kcal_per_mol": -5.5, "delta_g_a_to_b_kcal_per_mol": -4.8, "b_at_equilibrium": ">99"}
{"tautomer_a": "C#Cc1cncc(C(=C)O)c1", "tautomer_b": "C#Cc1cncc(C(C)=O)c1", "delta_h_a_to_b_kcal_per_mol": -11.6, "delta_g_a_to_b_kcal_per_mol": -12.0, "b_at_equilibrium": ">99"}
{"tautomer_a": "OC1=CCCN1c1ccccc1", "tautomer_b": "O=C1CCCN1c1ccccc1", "delta_h_a_to_b_kcal_per_mol": -28.7, "delta_g_a_to_b_kcal_per_mol": -28.5, "b_at_equilibrium": ">99"}
{"tautomer_a": "C[Si](C)(C)N1CCCC1C(Cl)C1=NCC(=S)O1", "tautomer_b": "C[Si](C)(C)N1CCCC1C(Cl)c1ncc(S)o1", "delta_h_a_to_b_kcal_per_mol": -2.6, "delta_g_a_to_b_kcal_per_mol": -2.6, "b_at_equilibrium": 99}
{"tautomer_a": "NC(O)=C1NCCS1", "tautomer_b": "NC(=O)C1NCCS1", "delta_h_a_to_b_kcal_per_mol": -21.0, "delta_g_a_to_b_kcal_per_mol": -21.1, "b_at_equilibrium": ">99"}
{"tautomer_a": "N=C(O)C1NCCS1", "tautomer_b": "NC(=O)C1NCCS1", "delta_h_a_to_b_kcal_per_mol": -12.3, "delta_g_a_to_b_kcal_per_mol": -12.9, "b_at_equilibrium": ">99"}
{"tautomer_a": "C[Si](C)(C)COC(S)C=N", "tautomer_b": "C[Si](C)(C)COC(=S)CN", "delta_h_a_to_b_kcal_per_mol": -9.2, "delta_g_a_to_b_kcal_per_mol": -9.3, "b_at_equilibrium": ">99"}
{"tautomer_a": "C[Si](C)(C)COC(S)=CN", "tautomer_b": "C[Si](C)(C)COC(=S)CN", "delta_h_a_to_b_kcal_per_mol": -9.0, "delta_g_a_to_b_kcal_per_mol": -9.0, "b_at_equilibrium": ">99"}